# Calculated electron affinities of radicals (isolated molecules, 298.15 K, ±0.5 kcal/mol)

radical	anion	electron affinity (kcal/mol)
[O]CCOc1cnno1	[O-]CCOc1cnno1	63.0
[O]CCSc1cscn1	[O-]CCSc1cscn1	48.8
[O]CCc1cc[nH]c1	[O-]CCc1cc[nH]c1	43.2
OCCC1=C[N]C=C1	OCCc1cc[n-]c1	55.8
[O]CCc1cccnn1	[O-]CCc1cccnn1	55.0
[O]CCc1ccnnn1	[O-]CCc1ccnnn1	60.8
[O]CCc1ccns1	[O-]CCc1ccns1	60.0
[O]CCc1ccoc1	[O-]CCc1ccoc1	47.7
[O]CCc1ccsc1F	[O-]CCc1ccsc1F	51.4